# Acidities, computed (isolated molecules, 298.15 K, machine-learned potential, ±0.5 kcal/mol)

## OCC1CCC(S)CC1

ion formed: atom; deprotonation enthalpy (kcal/mol)
OCC1CCC([S-])CC1: S; 350.3
[O-]CC1CCC(S)CC1: O; 370.2

## OCCC1CCC(C2CO2)CC1

[O-]CCC1CCC(C2CO2)CC1: O; 371.2